# Calculated tautomeric equilibria (isolated molecules, 298.15 K, ±0.5 kcal/mol)

tautomer A: tautomer B; ΔH (A to B) (kcal/mol); ΔG (A to B) (kcal/mol)
C#CC1CC=C(O)C([N+](=O)[O-])C1: C#CC1CCC(=O)C([N+](=O)[O-])C1; -6.5; -6.7
C#CC1CCC(O)=C([N+](=O)[O-])C1: C#CC1CCC(=O)C([N+](=O)[O-])C1; 1.8; 1.0
C#CC1CC=C(O)C(=[N+]([O-])O)C1: C#CC1CCC(=O)C([N+](=O)[O-])C1; -11.8; -11.9
C#CC1CCC(=O)C(=[N+]([O-])O)C1: C#CC1CCC(=O)C([N+](=O)[O-])C1; -1.7; -2.5
C#CC1CC=C(O)C(c2ccccc2)C1: C#CC1CCC(=O)C(c2ccccc2)C1; -8.7; -8.5
C#CC1CCC(O)=C(c2ccccc2)C1: C#CC1CCC(=O)C(c2ccccc2)C1; -5.1; -5.0